## Bond dissociation enthalpies, computed (gas phase, 298.15 K, from a machine-learned potential, ±0.4 kcal/mol)

### C=C(C)CC(OC(C)=O)c1ccc(OC)cc1

| bond | radicals formed | bond dissociation enthalpy (kcal/mol) |
| --- | --- | --- |
| C-H | C=C(C)CC(OC(C)=O)c1c[c]c(OC)cc1 + [H] | 113.2 |
| C-H | C=C(C)CC(OC(C)=O)c1[c]cc(OC)cc1 + [H] | 112.8 |
| C-H | [CH]=C(C)CC(OC(C)=O)c1ccc(OC)cc1 + [H] | 112.1 |
| C-C | C=C(C)C[CH]OC(C)=O + COc1cc[c]cc1 | 103.3 |
| C-O | C=C(C)CC(OC(C)=O)c1cc[c]cc1 + C[O] | 102.0 |
| C-O | C=C(C)CC([O])c1ccc(OC)cc1 + C[C]=O | 100.4 |
| C-C | C=[C]C + [CH2]C(OC(C)=O)c1ccc(OC)cc1 | 100.3 |
| C-C | C=[C]CC(OC(C)=O)c1ccc(OC)cc1 + [CH3] | 100.1 |
| C-H | [CH2]C(=O)OC(CC(=C)C)c1ccc(OC)cc1 + [H] | 99.0 |
| C-H | [CH2]Oc1ccc(C(CC(=C)C)OC(C)=O)cc1 + [H] | 97.6 |
| C-C | C=C(C)CC(O[C]=O)c1ccc(OC)cc1 + [CH3] | 94.1 |
| C-H | C=C(C)C[C](OC(C)=O)c1ccc(OC)cc1 + [H] | 89.2 |
| C-H | C=C(C)[CH]C(OC(C)=O)c1ccc(OC)cc1 + [H] | 89.0 |
| C-H | [CH2]C(=C)CC(OC(C)=O)c1ccc(OC)cc1 + [H] | 88.7 |
| C-O | C=C(C)C[CH]c1ccc(OC)cc1 + CC([O])=O | 78.2 |
| C-C | [CH2]C(=C)C + COc1ccc([CH]OC(C)=O)cc1 | 65.1 |
| C-O | C=C(C)CC(OC(C)=O)c1ccc([O])cc1 + [CH3] | 64.5 |

### C=CCC(=O)CO

| bond | radicals formed | bond dissociation enthalpy (kcal/mol) |
| --- | --- | --- |
| C-H | [CH]=CCC(=O)CO + [H] | 111.2 |
| C-H | C=[C]CC(=O)CO + [H] | 108.5 |
| O-H | C=CCC(=O)C[O] + [H] | 107.6 |
| C-C | [CH]=C + [CH2]C(=O)CO | 94.1 |
| C-O | [CH2]C(=O)CC=C + [OH] | 90.1 |
| C-C | C=CC[C]=O + [CH2]O | 82.3 |
| C-H | C=CCC(=O)[CH]O + [H] | 80.7 |
| C-H | C=C[CH]C(=O)CO + [H] | 80.1 |
| C-C | [CH2]C=C + O=[C]CO | 71.5 |

### NC(=O)COCF

| bond | radicals formed | bond dissociation enthalpy (kcal/mol) |
| --- | --- | --- |
| C-F | [CH2]OCC(N)=O + [F] | 115.7 |
| N-H | [NH]C(=O)COCF + [H] | 114.6 |
| C-N | [NH2] + O=[C]COCF | 100.8 |
| C-H | NC(=O)CO[CH]F + [H] | 99.7 |
| C-O | NC(=O)C[O] + [CH2]F | 93.0 |
| C-H | NC(=O)[CH]OCF + [H] | 91.5 |
| C-C | N[C]=O + [CH2]OCF | 85.7 |
| C-O | [CH2]C(N)=O + [O]CF | 80.5 |